Relaxed molecules, computed positions (Å). Atoms in the order of the SMILES, hydrogens last

C=C/C=C/C=N\CCl:

| atom | x (Å) | y (Å) | z (Å) |
| --- | --- | --- | --- |
| C1 | 3.452 | -0.146 | 0.277 |
| C2 | 2.183 | 0.257 | 0.414 |
| C3 | 1.063 | -0.451 | -0.171 |
| C4 | -0.220 | -0.054 | -0.058 |
| C5 | -1.289 | -0.824 | -0.675 |
| N6 | -2.545 | -0.574 | -0.702 |
| C7 | -3.002 | 0.648 | -0.090 |
| Cl8 | -2.969 | 0.561 | 1.706 |
| H9 | 3.695 | -1.036 | -0.289 |
| H10 | 4.268 | 0.401 | 0.723 |
| H11 | 1.956 | 1.150 | 0.984 |
| H12 | 1.287 | -1.357 | -0.727 |
| H13 | -0.459 | 0.836 | 0.509 |
| H14 | -0.976 | -1.736 | -1.181 |
| H15 | -2.406 | 1.514 | -0.369 |
| H16 | -4.040 | 0.812 | -0.350 |

N[C@H](Nc1ccccc1)C(=O)O:

| atom | x (Å) | y (Å) | z (Å) |
| --- | --- | --- | --- |
| N1 | 1.299 | 1.015 | 1.836 |
| C2 | 0.454 | -0.145 | 1.582 |
| N3 | -0.628 | 0.202 | 0.713 |
| C4 | -0.449 | 0.161 | -0.673 |
| C5 | 0.813 | 0.305 | -1.253 |
| C6 | 0.945 | 0.274 | -2.638 |
| C7 | -0.163 | 0.111 | -3.459 |
| C8 | -1.421 | -0.018 | -2.878 |
| C9 | -1.566 | 0.005 | -1.499 |
| C10 | -0.145 | -0.745 | 2.850 |
| O11 | -1.313 | -0.964 | 3.040 |
| O12 | 0.810 | -1.017 | 3.756 |
| H13 | 1.986 | 0.808 | 2.550 |
| H14 | 0.720 | 1.780 | 2.157 |
| H15 | 1.096 | -0.922 | 1.146 |
| H16 | -1.507 | -0.173 | 1.033 |
| H17 | 1.674 | 0.479 | -0.626 |
| H18 | 1.928 | 0.389 | -3.074 |
| H19 | -0.053 | 0.093 | -4.533 |
| H20 | -2.296 | -0.141 | -3.500 |
| H21 | -2.547 | -0.098 | -1.052 |
| H22 | 0.366 | -1.399 | 4.523 |